Enthalpies of isomers, computed (isolated molecules, 298.15 K):

C4H9P (±0.2 kcal/mol)

isomer: enthalpy above the lowest of these (kcal/mol)
- C=CP(C)C: 0.0
- C=C(C)[P@H]C: 3.4
- C=CC[P@H]C: 4.1
- CC/C=C/P: 7.5
- C[P@H]C1CC1: 10.6

C8H10O3 (±0.2 kcal/mol)

- C#C[C@H]1C[C@H](OC(C)=O)CO1: 0.0
- C#C[C@H]1C[C@@H](OC(C)=O)CO1: 0.2

C10H8ClNO (±0.2 kcal/mol)

- C#C/C(Cc1ccc(Cl)cc1)=N\O: 0.0
- C#C/C(Cc1ccc(Cl)cc1)=N/O: 0.6

C13H16FN (±0.2 kcal/mol)

- C/N=C(\CC1CCC1)c1ccc(F)cc1: 0.0
- C/N=C(/CC1CCC1)c1ccc(F)cc1: 0.3

C7H14N2O2 (±0.2 kcal/mol)

- CC/C=N/OC(=O)CN(C)C: 0.0
- CC/C=N\OC(=O)CN(C)C: 0.7

C10H17NOS (±0.6 kcal/mol)

- CSc1ncc([C@H](C)C(C)(C)C)o1: 0.0
- C=C[C@H]1CCCC[C@@H](C(N)=O)SC1: 0.2
- C1C[C@]23CCSC[C@H]2COC[C@@H]3N1: 7.7
- O/N=C/[C@H]1CC[C@@H]2CCSC[C@H]2C1: 20.6

C7H14O4S (±0.2 kcal/mol)

- C=CC[C@H](O)[C@@H](O)CS(C)(=O)=O: 0.0
- C=CC[C@H](O)[C@H](O)CS(C)(=O)=O: 0.1

C12H19F5O (±0.3 kcal/mol)

- CC(C)[C@H]1CC[C@H](OC(F)(F)F)[C@@H]1[C@H](C)C(F)F: 0.0
- CC(C)[C@H]1CC[C@H](OC(F)(F)F)[C@H]1[C@H](C)C(F)F: 1.0
- CC(C)[C@H]1CC[C@H](OC(F)(F)F)[C@H]1[C@@H](C)C(F)F: 1.4
- CC(C)[C@H]1CC[C@@H](OC(F)(F)F)[C@H]1[C@@H](C)C(F)F: 2.1